Computed conformers of CO[C@@H]1CC[C@H](OCc2cnco2)C[C@@H]1OC (isolated molecules, atoms numbered as in the SMILES, hydrogens last, ±0.1 kcal/mol)

conformer: shape | ΔE (kcal/mol)
- 1: C1-O2-C3-C4 -153°; C5-C6-O7-C8 -74°; C6-O7-C8-C9 168°; O7-C8-C9-C10 -110°; C14-C15-O16-C17 163°; O2 on C3 axial; O7 on C6 equatorial; O16 on C15 equatorial | 0.00
- 2: C1-O2-C3-C4 -161°; C5-C6-O7-C8 176°; C6-O7-C8-C9 -56°; O7-C8-C9-C10 117°; C14-C15-O16-C17 162° | 2.90
- 3: C1-O2-C3-C4 -161°; C5-C6-O7-C8 82°; C6-O7-C8-C9 73°; O7-C8-C9-C10 -112°; C14-C15-O16-C17 159° | 2.95
- 4: C1-O2-C3-C4 83°; C5-C6-O7-C8 74°; C6-O7-C8-C9 65°; O7-C8-C9-C10 -114°; C14-C15-O16-C17 172°; O2 on C3 axial; O7 on C6 equatorial; O16 on C15 equatorial | 3.28
- 5: C1-O2-C3-C4 -163°; C5-C6-O7-C8 75°; C6-O7-C8-C9 171°; O7-C8-C9-C10 111°; C14-C15-O16-C17 157° | 3.55